Isomers (computed, gas phase, 298.15 K):

C5H9NO2S (±0.19 kcal/mol)

| isomer | relative enthalpy (kcal/mol) |
| --- | --- |
| NC[C@H]1C[C@@H](S)OC1=O | 0.8 |
| NC[C@H]1C[C@H](S)OC1=O | 0.0 |

C11H12F3NO (±0.3 kcal/mol)

| isomer | relative enthalpy (kcal/mol) |
| --- | --- |
| CO/C(CC(F)F)=N\Cc1ccc(F)cc1 | 4.1 |
| CO/C(CC(F)F)=N/Cc1ccc(F)cc1 | 0.0 |

C7H15FN2O (±0.5 kcal/mol)

| isomer | relative enthalpy (kcal/mol) |
| --- | --- |
| CN[C@H]1CC[C@](F)(OC)NC1 | 27.4 |
| CC(C)[C@H](N)C(=O)NCCF | 9.8 |
| CC(C)(C)[C@H](N)C(=O)NCF | 6.9 |
| CC(C)(C)CNC(=O)[C@H](N)F | 3.3 |
| CC(C)(C)CNC(=O)NCF | 0.0 |

C6H7NOS (±0.19 kcal/mol)

| isomer | relative enthalpy (kcal/mol) |
| --- | --- |
| C/[N+]([O-])=C\c1cccs1 | 7.6 |
| C/[N+]([O-])=C/c1cccs1 | 0.0 |